Computed bond lengths and angles (gas phase, atoms numbered as in the SMILES, hydrogens last)

**CC(=O)CCC=C=C[C@@H]1CO1**

bond	length (Å)
C1-C2	1.506
C2=O3	1.212
C2-C4	1.514
C4-C5	1.524
C5-C6	1.506
C6=C7	1.308
C7=C8	1.311
C8-C9	1.477
C9-C10	1.464
C10-O11	1.428
O11-C9	1.435

angle	value (degrees)
C1-C2-O3	121.9
C1-C2-C4	116.2
O3-C2-C4	121.9
C2-C4-C5	113.8
C4-C5-C6	112.3
C5-C6-C7	123.3
C6-C7-C8	179.0
C7-C8-C9	122.9
C8-C9-C10	121.0
C8-C9-O11	115.5
C10-C9-O11	59.0
C9-C10-O11	59.5
C10-O11-C9	61.5

**N#CC/C=C\[C@@H]1C[C@H]1O**

bond	length (Å)
N1#C2	1.156
C2-C3	1.466
C3-C4	1.513
C4=C5	1.336
C5-C6	1.474
C6-C7	1.513
C7-C8	1.484
C8-O9	1.388
C8-C6	1.516

angle	value (degrees)
N1-C2-C3	177.9
C2-C3-C4	112.1
C3-C4-C5	123.3
C4-C5-C6	124.1
C5-C6-C7	121.3
C5-C6-C8	119.4
C7-C6-C8	58.7
C6-C7-C8	60.8
C7-C8-O9	117.0
C7-C8-C6	60.6
O9-C8-C6	118.3

**S[C@@H]1CCC[C@H](Cc2ccccn2)C1**

bond	length (Å)
S1-C2	1.817
C2-C3	1.523
C3-C4	1.526
C4-C5	1.524
C5-C6	1.525
C6-C7	1.530
C7-C8	1.501
C8:C9	1.394
C9:C10	1.388
C10:C11	1.387
C11:C12	1.389
C12:N13	1.334
C6-C14	1.528
C14-C2	1.524
N13:C8	1.340

angle	value (degrees)
S1-C2-C3	112.4
S1-C2-C14	112.0
C3-C2-C14	111.2
C2-C3-C4	110.6
C3-C4-C5	111.2
C4-C5-C6	111.5
C5-C6-C7	110.9
C5-C6-C14	110.4
C7-C6-C14	111.3
C6-C7-C8	112.6
C7-C8-C9	121.9
C7-C8-N13	115.9
C9-C8-N13	122.2
C8-C9-C10	119.3

**O=C(O)[C@@H]1C[C@@H]1/C=C/CCl**

bond	length (Å)
O1=C2	1.206
C2-O3	1.348
C2-C4	1.476
C4-C5	1.502
C5-C6	1.495
C6-C7	1.472
C7=C8	1.334
C8-C9	1.485
C9-Cl10	1.800
C6-C4	1.533

angle	value (degrees)
O1-C2-O3	122.4
O1-C2-C4	126.0
O3-C2-C4	111.6
C2-C4-C5	118.0
C2-C4-C6	118.7
C5-C4-C6	59.0
C4-C5-C6	61.5
C5-C6-C7	120.6
C5-C6-C4	59.5
C7-C6-C4	121.4
C6-C7-C8	123.0
C7-C8-C9	122.5
C8-C9-Cl10	110.8

**O=C(O)[C@@H]1C[C@@H]1/C=C\CCl**

bond	length (Å)
O1=C2	1.205
C2-O3	1.348
C2-C4	1.476
C4-C5	1.500
C5-C6	1.496
C6-C7	1.473
C7=C8	1.338
C8-C9	1.487
C9-Cl10	1.802
C6-C4	1.533

angle	value (degrees)
O1-C2-O3	122.5
O1-C2-C4	126.0
O3-C2-C4	111.5
C2-C4-C5	117.9
C2-C4-C6	118.7
C5-C4-C6	59.1
C4-C5-C6	61.6
C5-C6-C7	119.9
C5-C6-C4	59.4
C7-C6-C4	121.3
C6-C7-C8	125.4
C7-C8-C9	125.3
C8-C9-Cl10	111.0

**O=C(O)[C@@H]1C[C@H]1/C=C/CCl**

bond	length (Å)
O1=C2	1.206
C2-O3	1.348
C2-C4	1.475
C4-C5	1.512
C5-C6	1.485
C6-C7	1.479
C7=C8	1.334
C8-C9	1.486
C9-Cl10	1.798
C6-C4	1.522

angle	value (degrees)
O1-C2-O3	122.7
O1-C2-C4	125.2
O3-C2-C4	112.0
C2-C4-C5	117.0
C2-C4-C6	116.5
C5-C4-C6	58.6
C4-C5-C6	61.1
C5-C6-C7	122.1
C5-C6-C4	60.4
C7-C6-C4	118.0
C6-C7-C8	125.0
C7-C8-C9	122.8
C8-C9-Cl10	110.5